Calculated conformers (isolated molecules, atoms numbered as in the SMILES, hydrogens last, ±0.004 eV):

**C#CCC/C=C\c1ccc([N+](=O)[O-])cc1**

conformer	shape	relative energy (eV)
1	C2-C3-C4-C5 -62°; C3-C4-C5-C6 -137°; C5-C6-C7-C8 -38°; C9-C10-N11-O12 -179°	0.000
2	C2-C3-C4-C5 -179°; C3-C4-C5-C6 -111°; C5-C6-C7-C8 -139°; C9-C10-N11-O12 0°	0.011
3	C2-C3-C4-C5 179°; C3-C4-C5-C6 137°; C5-C6-C7-C8 -143°; C9-C10-N11-O12 -180°	0.013
4	C2-C3-C4-C5 67°; C3-C4-C5-C6 -116°; C5-C6-C7-C8 -49°; C9-C10-N11-O12 0°	0.022

**C(=C/C1CC1)/CC1CC1**

conformer	shape	relative energy (eV)
1	C1-C2-C3-C4 -147°; C2-C1-C6-C7 120°; C1-C6-C7-C8 81°	0.000
2	C1-C2-C3-C4 -145°; C2-C1-C6-C7 -108°; C1-C6-C7-C8 154°	0.007
3	C1-C2-C3-C4 -77°; C2-C1-C6-C7 -118°; C1-C6-C7-C8 -83°	0.083